Conformers (calculated, isolated molecules, atoms numbered as in the SMILES, hydrogens last, from a machine-learned potential, ±0.1 kcal/mol):

NC(=O)/C=C/C=C\C=C\Cl

conformer  shape                                                                     energy above the lowest (kcal/mol)
1          H11-N1-C2-O3 -4°; N1-C2-C4-C5 179°; C4-C5-C6-C7 180°; C6-C7-C8-C9 -180°   0.00
2          H11-N1-C2-O3 157°; N1-C2-C4-C5 -22°; C4-C5-C6-C7 179°; C6-C7-C8-C9 179°   1.65
3          H11-N1-C2-O3 175°; N1-C2-C4-C5 179°; C4-C5-C6-C7 -40°; C6-C7-C8-C9 174°   3.17
4          H11-N1-C2-O3 173°; N1-C2-C4-C5 -179°; C4-C5-C6-C7 173°; C6-C7-C8-C9 -40°  3.22
5          H11-N1-C2-O3 -10°; N1-C2-C4-C5 16°; C4-C5-C6-C7 -173°; C6-C7-C8-C9 43°    4.41

NC(=O)/C=C/C=C/C=C/F

conformer  shape                                                                      energy above the lowest (kcal/mol)
1          H11-N1-C2-O3 -176°; N1-C2-C4-C5 180°; C4-C5-C6-C7 180°; C6-C7-C8-C9 180°   0.00
2          H11-N1-C2-O3 11°; N1-C2-C4-C5 -21°; C4-C5-C6-C7 178°; C6-C7-C8-C9 179°     1.63
3          H11-N1-C2-O3 -179°; N1-C2-C4-C5 -178°; C4-C5-C6-C7 -179°; C6-C7-C8-C9 35°  3.13
4          H11-N1-C2-O3 -169°; N1-C2-C4-C5 -179°; C4-C5-C6-C7 27°; C6-C7-C8-C9 -179°  3.34
5          H11-N1-C2-O3 -10°; N1-C2-C4-C5 20°; C4-C5-C6-C7 -179°; C6-C7-C8-C9 -35°    4.66

NC(=O)/C=C/C=C\C=C/F

conformer  shape                                                                      energy above the lowest (kcal/mol)
1          H11-N1-C2-O3 179°; N1-C2-C4-C5 -180°; C4-C5-C6-C7 -180°; C6-C7-C8-C9 180°  0.00
2          H11-N1-C2-O3 -10°; N1-C2-C4-C5 23°; C4-C5-C6-C7 -177°; C6-C7-C8-C9 -179°   1.91
3          H11-N1-C2-O3 -168°; N1-C2-C4-C5 -177°; C4-C5-C6-C7 41°; C6-C7-C8-C9 -174°  3.42
4          H11-N1-C2-O3 158°; N1-C2-C4-C5 -22°; C4-C5-C6-C7 -176°; C6-C7-C8-C9 45°    4.31

NC(=O)/C=C/C=C\C=C\F

conformer  shape                                                                      energy above the lowest (kcal/mol)
1          H11-N1-C2-O3 -6°; N1-C2-C4-C5 179°; C4-C5-C6-C7 179°; C6-C7-C8-C9 180°     0.00
2          H11-N1-C2-O3 -10°; N1-C2-C4-C5 22°; C4-C5-C6-C7 -178°; C6-C7-C8-C9 -179°   1.67
3          H11-N1-C2-O3 2°; N1-C2-C4-C5 178°; C4-C5-C6-C7 -172°; C6-C7-C8-C9 40°      3.05
4          H11-N1-C2-O3 -172°; N1-C2-C4-C5 -177°; C4-C5-C6-C7 39°; C6-C7-C8-C9 -175°  3.26